Isomers, calculated (gas phase, 298.15 K)

C8H11NO3 (±0.5 kcal/mol)

isomer	ΔH relative to the lowest isomer listed (kcal/mol)
CC(C)CC(=O)OC(=O)CC#N	0.0
C=C(C)/C=N/C(=O)CCC(=O)O	4.8
C=CC/C(O)=C/C(=O)CC(N)=O	5.3
C=CC[C@H](O)/C=C/C(=O)C(N)=O	23.4
CC(=O)N[C@H]1[C@H]2[C@@H](OC(C)=O)[C@@H]12	37.9

C6H11N3O2 (±0.2 kcal/mol)

isomer	ΔH relative to the lowest isomer listed (kcal/mol)
C=C[C@H](CN)N/C=C\[N+](=O)[O-]	0.0
C=C[C@H](CN)N/C=C/[N+](=O)[O-]	1.8